## Bond strengths of O=C1NC(F)C1c1ccc([N+](=O)[O-])cc1 (calculated, gas phase, 298.15 K, some bonds left out, ±0.6 kcal/mol)

| bond | radicals formed | bond dissociation enthalpy (kcal/mol) |
| --- | --- | --- |
| C-F | O=C1N[CH]C1c1ccc([N+](=O)[O-])cc1 + [F] | 116.1 |
| C-H | O=C1NC(F)C1c1c[c]c([N+](=O)[O-])cc1 + [H] | 115.6 |
| C-H | O=C1NC(F)C1c1[c]cc([N+](=O)[O-])cc1 + [H] | 113.3 |
| C-C | O=C1[CH]C(F)N1 + O=[N+]([O-])c1cc[c]cc1 | 104.8 |
| C-H | O=C1N[C](F)C1c1ccc([N+](=O)[O-])cc1 + [H] | 101.6 |
| C-H | O=C1NC(F)[C]1c1ccc([N+](=O)[O-])cc1 + [H] | 87.5 |